**Conformers of C=C[C@H]1N[C@H]1[N+](=O)[O-] (computed, gas phase, atoms numbered as in the SMILES, hydrogens last, from a machine-learned potential, ±0.1 kcal/mol)**

conformer: shape, energy above the lowest (kcal/mol)
1: C1-C2-C3-N4 9°; N4-C5-N6-O7 1°, 0.00
2: C1-C2-C3-N4 152°; N4-C5-N6-O7 20°, 0.89
3: C1-C2-C3-N4 -131°; N4-C5-N6-O7 5°; hydrogen bond N4-H···O7 2.21 Å, 1.11